Torsional profiles (calculated, gas phase, the rest relaxed at each angle, atoms numbered as in the SMILES, hydrogens last, from a machine-learned potential, ±0.4 kJ/mol)

**CS[C@@H]1CCO1**

C1-S2-C3-C4 angle (degrees)  torsional energy (kJ/mol)
-120                         12
-60                          14
0                            20
60                           0
120                          17
180                          1

**C[C@@H](F)C(F)F**

C1-C2-C4-F5 angle (degrees)  torsional energy (kJ/mol)
-120                         26
-60                          1
0                            11
60                           0
120                          21
180                          6